Acidities, computed (isolated molecules, 298.15 K, from a machine-learned potential, ±1.9 kJ/mol)

CC=C=CNC(C)=O

ion formed: atom; deprotonation enthalpy (kJ/mol)
CC=C=C[N-]C(C)=O: N; 1471.2
[CH2-]C(=O)NC=C=CC: C; 1544.6

CC=C=CS(C)(=O)=O

[CH2-]S(=O)(=O)C=C=CC: C; 1522.9